## Conformers, calculated (gas phase, atoms numbered as in the SMILES, hydrogens last, from a machine-learned potential, ±0.1 kcal/mol)

### CCCOCc1ccc(C(F)(F)F)cc1

{"conformer": "1", "shape": "C1-C2-C3-O4 64°; C2-C3-O4-C5 -175°; C3-O4-C5-C6 71°; O4-C5-C6-C7 40°; C8-C9-C10-F11 -150°", "energy_above_the_lowest_kcal_per_mol": 0.00}
{"conformer": "2", "shape": "C1-C2-C3-O4 -63°; C2-C3-O4-C5 180°; C3-O4-C5-C6 71°; O4-C5-C6-C7 42°; C8-C9-C10-F11 91°", "energy_above_the_lowest_kcal_per_mol": 0.23}
{"conformer": "3", "shape": "C1-C2-C3-O4 179°; C2-C3-O4-C5 178°; C3-O4-C5-C6 -71°; O4-C5-C6-C7 138°; C8-C9-C10-F11 119°", "energy_above_the_lowest_kcal_per_mol": 0.32}
{"conformer": "4", "shape": "C1-C2-C3-O4 -62°; C2-C3-O4-C5 -178°; C3-O4-C5-C6 -177°; O4-C5-C6-C7 -152°; C8-C9-C10-F11 90°", "energy_above_the_lowest_kcal_per_mol": 0.47}
{"conformer": "5", "shape": "C1-C2-C3-O4 179°; C2-C3-O4-C5 -180°; C3-O4-C5-C6 -179°; O4-C5-C6-C7 36°; C8-C9-C10-F11 -29°", "energy_above_the_lowest_kcal_per_mol": 0.74}

### CCCOCc1ccccc1

{"conformer": "1", "shape": "C1-C2-C3-O4 64°; C2-C3-O4-C5 -174°; C3-O4-C5-C6 70°; O4-C5-C6-C7 44°", "energy_above_the_lowest_kcal_per_mol": 0.00}
{"conformer": "2", "shape": "C1-C2-C3-O4 62°; C2-C3-O4-C5 178°; C3-O4-C5-C6 -70°; O4-C5-C6-C7 135°", "energy_above_the_lowest_kcal_per_mol": 0.21}
{"conformer": "3", "shape": "C1-C2-C3-O4 -177°; C2-C3-O4-C5 -178°; C3-O4-C5-C6 70°; O4-C5-C6-C7 46°", "energy_above_the_lowest_kcal_per_mol": 0.34}
{"conformer": "4", "shape": "C1-C2-C3-O4 -63°; C2-C3-O4-C5 179°; C3-O4-C5-C6 -179°; O4-C5-C6-C7 35°", "energy_above_the_lowest_kcal_per_mol": 0.70}
{"conformer": "5", "shape": "C1-C2-C3-O4 -179°; C2-C3-O4-C5 180°; C3-O4-C5-C6 178°; O4-C5-C6-C7 146°", "energy_above_the_lowest_kcal_per_mol": 0.94}